Calculated conformers (gas phase, atoms numbered as in the SMILES, hydrogens last, ±0.4 kJ/mol):

**Sc1cnco1**

conformer: shape; energy above the lowest (kJ/mol)
- 1: H7-S1-C2-C3 112°; 0.0
- 2: H7-S1-C2-C3 0°; 8.0

**CP(C)CCN[C@@H]1N[C@@H](N(OC(N)=O)C(F)(F)F)C[C@@H](C(=O)O)O1**

conformer: shape | energy above the lowest (kJ/mol)
- 1: C1-P2-C4-C5 178°; P2-C4-C5-N6 -63°; C4-C5-N6-C7 -83°; C5-N6-C7-N8 -170°; N8-C9-N10-O11 -167°; N6 on C7 equatorial; N10 on C9 axial; C21 on C20 axial | 0.0
- 2: C1-P2-C4-C5 -179°; P2-C4-C5-N6 174°; C4-C5-N6-C7 64°; C5-N6-C7-N8 180°; N8-C9-N10-O11 -170°; N6 on C7 equatorial; N10 on C9 axial; C21 on C20 axial | 2.9
- 3: C1-P2-C4-C5 33°; P2-C4-C5-N6 68°; C4-C5-N6-C7 -172°; C5-N6-C7-N8 70°; N8-C9-N10-O11 -53°; N6 on C7 equatorial; N10 on C9 axial; C21 on C20 axial; hydrogen bond N13-H···O22 2.12 Å | 6.2
- 4: C1-P2-C4-C5 174°; P2-C4-C5-N6 51°; C4-C5-N6-C7 62°; C5-N6-C7-N8 -152°; N8-C9-N10-O11 99°; hydrogen bond N13-H···O22 2.09 Å | 9.3
- 5: C1-P2-C4-C5 162°; P2-C4-C5-N6 58°; C4-C5-N6-C7 169°; C5-N6-C7-N8 -176°; N8-C9-N10-O11 172°; N6 on C7 equatorial; N10 on C9 axial; C21 on C20 axial | 20.5

**CP(C)CCN[C@@H]1N[C@@H](N(OC(N)=O)C(F)(F)F)C[C@H](C(=O)O)O1**

- 1: C1-P2-C4-C5 76°; P2-C4-C5-N6 178°; C4-C5-N6-C7 -178°; C5-N6-C7-N8 70°; N8-C9-N10-O11 -65°; N6 on C7 equatorial; N10 on C9 axial; C21 on C20 equatorial | 0.0
- 2: C1-P2-C4-C5 -175°; P2-C4-C5-N6 -177°; C4-C5-N6-C7 -105°; C5-N6-C7-N8 64°; N8-C9-N10-O11 -64°; N6 on C7 equatorial; N10 on C9 axial; C21 on C20 equatorial | 3.6
- 3: C1-P2-C4-C5 -177°; P2-C4-C5-N6 -178°; C4-C5-N6-C7 -72°; C5-N6-C7-N8 -164°; N8-C9-N10-O11 53°; hydrogen bond N6-H···O22 2.25 Å | 4.0
- 4: C1-P2-C4-C5 164°; P2-C4-C5-N6 58°; C4-C5-N6-C7 -160°; C5-N6-C7-N8 67°; N8-C9-N10-O11 83°; N6 on C7 equatorial; N10 on C9 axial; C21 on C20 equatorial | 4.7
- 5: C1-P2-C4-C5 86°; P2-C4-C5-N6 78°; C4-C5-N6-C7 -104°; C5-N6-C7-N8 -64°; N8-C9-N10-O11 -65°; N6 on C7 equatorial; N10 on C9 axial; C21 on C20 equatorial; hydrogen bond O23-H···O24 1.91 Å | 14.2